Bonds broken and formed, calculated (gas phase, 298.15 K, bond dissociation enthalpies in kcal/mol, ±0.6 kcal/mol)

COC(CCO)=NCOC(F)(F)F + hydrogen peroxide, OO -> COC(CO)=NCOC(F)(F)F + OCO: ΔH -54.3 kcal/mol
  broken: C-C in COC(CCO)=NCOC(F)(F)F 81.3, O-O in hydrogen peroxide, OO 50.1
  formed: C-O in COC(CO)=NCOC(F)(F)F 87.0, C-O in OCO 98.7

COC(CCc1ccccc1)=NCCl + ammonia, N -> NCCl + COC(=N)CCc1ccccc1: ΔH 0.4 kcal/mol
  broken: C-N in COC(CCc1ccccc1)=NCCl 80.6, N-H in ammonia, N 107.2
  formed: C-N in NCCl 89.0, N-H in COC(=N)CCc1ccccc1 98.4